**Isomers, calculated (gas phase, 298.15 K, ±1.9 kJ/mol)**

C5H12N2O2:

isomer: relative enthalpy (kJ/mol)
CC(=O)NC[C@@H](N)CO: 0.0
CC(C)(C)N(N)C(=O)O: 40.9
COCNCNC(C)=O: 57.1
CN(C)CC(=O)OCN: 69.3
COCCOC(=N)CN: 136.8
NCC[C@@](N)(O)[C@@H]1CO1: 145.2
CC(C)CNC[N+](=O)[O-]: 294.5
NCCCCC[N+](=O)[O-]: 296.2

C7H9NO2S:

CC(=O)N[C@@H](O)c1cccs1: 0.0
CCc1nc(C(=O)OC)cs1: 13.9
Cc1cncc(S(C)(=O)=O)c1: 75.9
CC(=O)ONCc1cccs1: 165.0